# Deprotonation enthalpies, computed (gas phase, 298.15 K, ±2 kJ/mol)

## C#CC1CCCC(N)(O)C1OCC

ion formed	atom	deprotonation enthalpy (kJ/mol)
C#CC1CCCC(N)([O-])C1OCC	O	1528.3
[C-]#CC1CCCC(N)(O)C1OCC	C	1564.8
C#CC1CCCC([NH-])(O)C1OCC	N	1575.7

## C#CC1CCCC(OCC)C1

ion formed	atom	deprotonation enthalpy (kJ/mol)
[C-]#CC1CCCC(OCC)C1	C	1576.2